Geometry and vibrations, computed (isolated molecules, Å, at the energy minimum):

**O=C(O)N(C(=O)O)c1ccco1, C6H5NO5**

Frequencies (harmonic, cm-1): 51, 75, 93, 114, 127, 257, 346, 429, 447, 460, 480, 568, 610, 646, 712, 750, 754, 762, 791, 830, 833, 886, 899, 919, 1020, 1048, 1102, 1111, 1194, 1226, 1243, 1264, 1329, 1426, 1456, 1503, 1544, 1665, 1765, 1883, 3266, 3278, 3297, 3404, 3790
Zero-point energy: 73.8 kcal/mol
Entropy at 298.15 K (vibrations below 60 cm^-1 counted as 60): 417.9 J/(mol K)
Rotational constants (GHz): 1.596, 0.812, 0.609

17
C6H5NO5
H 1.5359 -1.6565 -2.2482
O 1.0272 -1.3238 -1.4989
N 0.4637 0.6132 -0.5087
C -1.2059 -1.3286 2.0299
H 0.9126 -0.5510 2.1489
O 1.0913 2.7471 -1.2177
C 0.3854 2.0457 -0.3542
C -0.2924 -0.1537 0.3916
H -1.3731 -1.8523 2.9533
H 1.5409 2.1392 -1.8449
C 1.1574 0.0001 -1.5266
O -1.5568 -0.4506 0.0063
O -0.2827 2.5094 0.5171
C -0.0134 -0.6565 1.6139
H -3.1129 -1.4929 0.8780
C -2.0990 -1.1712 1.0229
O 1.8219 0.5822 -2.3626

**CS(=O)(=O)c1cc(N)c(O)cc1CCc1ccc2nonc2c1, C15H15N3O4S**

Frequencies (harmonic, cm-1): 26, 35, 36, 63, 71, 90, 93, 146, 179, 183, 216, 226, 242, 268, 288, 303, 312, 318, 335, 338, 348, 370, 384, 420, 434, 445, 455, 475, 511, 526, 560, 572, 580, 608, 623, 646, 662, 686, 736, 747, 769, 775, 781, 783, 825, 834, 855, 872, 883, 904, 908, 914, 955, 972, 976, 1009, 1026, 1032, 1040, 1050, 1112, 1164, 1168, 1177, 1185, 1190, 1200, 1261, 1277, 1294, 1309, 1330, 1342, 1352, 1358, 1362, 1373, 1389, 1402, 1451, 1457, 1462, 1464, 1490, 1501, 1512, 1557, 1569, 1583, 1636, 1644, 1676, 1684, 3046, 3053, 3060, 3104, 3124, 3150, 3165, 3175, 3186, 3197, 3202, 3221, 3577, 3688, 3843
Zero-point energy: 182.2 kcal/mol
Entropy at 298.15 K (vibrations below 60 cm^-1 counted as 60): 613.8 J/(mol K)
Rotational constants (GHz): 0.475, 0.112, 0.094

38
C15H15N3O4S
C -4.2170 -1.2586 -0.4646
C 1.5588 -2.7881 -1.3017
C 1.3101 0.4209 -0.0077
C -0.1095 0.3724 -0.5074
H 5.8029 0.0885 1.5727
H 1.1723 -3.8028 -1.3722
H -4.5470 -2.2810 -0.5667
C 2.0419 -0.6802 0.4497
S 1.4112 -2.3293 0.3993
C -4.6455 1.1744 -0.6501
H -0.3433 -0.5913 -0.9539
H -3.0245 2.5077 -0.0502
O 2.3029 -3.1691 1.1436
N 5.1953 0.8884 1.6043
H -0.2378 1.1281 -1.2850
H 3.8515 -1.4242 1.3125
C 3.9446 0.7009 1.0365
O 0.0117 -2.3168 0.7267
C 1.9421 1.6644 0.0663
C -5.0772 -0.1735 -0.8008
H 2.6086 -2.7574 -1.5788
O 3.8645 3.0081 0.6506
H -0.9034 -0.0344 1.4458
H -0.9915 1.6659 0.9811
H -2.2817 -1.7171 0.2692
C -1.1192 0.6443 0.6206
N -6.3079 -0.1787 -1.2645
C -2.9783 -0.9355 -0.0068
H 1.4125 2.5449 -0.2819
N -5.6187 1.9772 -1.0240
H 3.2962 3.6989 0.3031
C -2.5279 0.4331 0.1465
C 3.3351 -0.5427 0.9579
H 0.9709 -2.1119 -1.9157
C -3.3420 1.4811 -0.1649
H 5.6516 1.7443 1.3374
O -6.6338 1.1408 -1.3995
C 3.2218 1.8082 0.5725

**FC(F)[C@H]1C[C@H]1/C=C/OC(F)(F)F, C7H7F5O**

Frequencies (harmonic, cm-1): 14, 43, 54, 65, 97, 142, 211, 215, 281, 322, 404, 424, 428, 449, 524, 583, 606, 627, 653, 696, 818, 842, 859, 895, 922, 949, 976, 1063, 1076, 1098, 1111, 1129, 1142, 1173, 1204, 1209, 1232, 1258, 1314, 1330, 1342, 1361, 1386, 1416, 1476, 1513, 1738, 3104, 3151, 3159, 3177, 3192, 3216, 3245
Zero-point energy: 87.1 kcal/mol
Entropy at 298.15 K (vibrations below 60 cm^-1 counted as 60): 471.0 J/(mol K)
Rotational constants (GHz): 1.616, 0.303, 0.290

20
C7H7F5O
F -2.8068 1.0166 2.6966
F 1.7649 -2.3102 -1.5267
C -0.8949 0.1149 0.9379
C 1.9298 -0.0099 -1.1497
H 1.7646 2.2019 -1.0340
H 2.2486 0.6979 0.8871
H 2.9938 0.0224 -1.3337
C 0.3504 -0.3384 0.8973
H 0.1921 1.3409 -1.3407
O -1.8805 -0.6472 1.5479
C 1.4497 0.3915 0.2248
H -1.2248 1.0437 0.4963
F 1.4075 -0.9728 -3.2147
H 0.1614 -1.1432 -1.6735
F -3.8457 -0.8490 2.4069
C 1.2319 -1.1048 -1.8713
C -3.0172 0.0083 1.8499
F -3.6030 0.5279 0.7675
C 1.1992 1.2877 -0.9525
H 0.5790 -1.2783 1.3845

**FC(F)[C@H]1C[C@H]1/C=C\OC(F)(F)F, C7H7F5O**

Frequencies (harmonic, cm-1): 11, 24, 56, 71, 101, 149, 204, 228, 268, 324, 422, 440, 449, 506, 566, 613, 625, 639, 664, 729, 758, 823, 839, 906, 924, 937, 960, 1046, 1055, 1079, 1086, 1120, 1140, 1179, 1195, 1209, 1241, 1270, 1281, 1322, 1362, 1380, 1415, 1447, 1463, 1508, 1735, 3099, 3158, 3184, 3195, 3215, 3237, 3253
Zero-point energy: 87.4 kcal/mol
Entropy at 298.15 K (vibrations below 60 cm^-1 counted as 60): 467.5 J/(mol K)
Rotational constants (GHz): 1.950, 0.283, 0.279

20
C7H7F5O
H 0.9245 -1.7120 -1.8708
C 3.0986 -1.5738 -0.7119
H -1.1455 -0.6790 -1.1631
H 0.4020 -0.0988 1.4720
H -0.7197 2.0317 1.6865
C -0.4428 0.0252 0.8112
F 3.0454 -2.8089 -1.2154
F -2.5337 3.0828 0.2319
F 4.0632 -1.5264 0.1848
C 0.8225 -1.2090 -0.9223
C -0.2966 -0.6345 -0.4979
F 3.4111 -0.7582 -1.7201
H -1.8530 -0.0319 2.5389
C -1.7969 0.1094 1.4714
H -2.6338 -0.2698 0.9053
O 1.9508 -1.2190 -0.1076
H -0.9580 2.5474 -0.8476
F -2.4742 1.2779 -0.9956
C -1.1496 1.3565 0.9606
C -1.7142 2.0906 -0.2107

**FC(F)[C@H]1C[C@@H]1/C=C/OC(F)(F)F, C7H7F5O**

Frequencies (harmonic, cm-1): 11, 46, 60, 73, 86, 125, 192, 211, 267, 336, 392, 424, 451, 460, 531, 546, 625, 655, 678, 703, 807, 820, 874, 908, 935, 945, 998, 1024, 1081, 1101, 1107, 1129, 1143, 1177, 1187, 1206, 1240, 1259, 1313, 1330, 1355, 1361, 1389, 1413, 1458, 1517, 1740, 3096, 3158, 3169, 3182, 3186, 3219, 3251
Zero-point energy: 87.1 kcal/mol
Entropy at 298.15 K (vibrations below 60 cm^-1 counted as 60): 472.6 J/(mol K)
Rotational constants (GHz): 2.413, 0.247, 0.241

20
C7H7F5O
C -1.5346 -0.2759 -0.3712
H 0.4502 1.8435 1.0362
F 2.8198 1.8706 1.6997
C 0.4440 0.8857 0.5336
F -3.8305 -1.7899 -0.2111
F -2.3939 -2.5699 -1.5964
H -1.5738 -1.0110 0.4187
H -0.7054 1.3972 -1.2783
F -4.0968 -1.4677 -2.3243
C 1.8135 0.3382 0.2328
H 0.5954 -1.2479 1.1692
F 3.2533 2.0540 -0.4354
H 1.9180 -0.2447 -0.6713
C -0.6398 0.6984 -0.4540
C -3.2019 -1.5338 -1.3611
H 3.9242 0.5664 0.6918
O -2.5357 -0.3663 -1.3292
H 1.2870 -0.0434 2.3530
C 3.0169 1.1546 0.5590
C 0.9899 -0.2582 1.3384

**FC(F)[C@H]1C[C@@H]1/C=C\OC(F)(F)F, C7H7F5O**

Frequencies (harmonic, cm-1): 16, 30, 45, 68, 105, 146, 193, 220, 284, 314, 428, 436, 449, 524, 529, 582, 625, 654, 675, 739, 758, 818, 871, 907, 934, 955, 989, 1028, 1073, 1080, 1103, 1112, 1138, 1143, 1189, 1212, 1236, 1264, 1276, 1318, 1334, 1391, 1414, 1426, 1464, 1518, 1728, 3100, 3156, 3160, 3184, 3192, 3227, 3252
Zero-point energy: 87.2 kcal/mol
Entropy at 298.15 K (vibrations below 60 cm^-1 counted as 60): 467.4 J/(mol K)
Rotational constants (GHz): 1.330, 0.399, 0.347

20
C7H7F5O
O 1.6550 -0.5542 0.3480
C -0.8681 0.7723 0.6754
H -1.2697 0.4349 1.6223
F 2.6806 -2.3433 -0.2749
C 0.4563 1.4335 0.7343
C -1.8985 1.2510 -0.3126
C -1.9844 -1.3353 -0.3164
F 3.0533 -0.5316 -1.3804
H -1.3553 -2.1898 -0.0715
H -1.6182 2.0496 -0.9824
F 3.8593 -0.7624 0.5927
H -0.4825 -0.1389 -1.3001
H 2.5799 1.3079 0.6026
C 2.8009 -1.0353 -0.1717
C 1.6194 0.8181 0.5578
H -2.9298 1.2421 0.0032
C -1.2213 -0.0711 -0.5148
F -2.6784 -1.6442 -1.4463
F -2.9002 -1.1952 0.6820
H 0.5016 2.4919 0.9529